# Conformers (calculated, isolated molecules, atoms numbered as in the SMILES, hydrogens last, machine-learned potential, ±0.1 kcal/mol)

## C/N=C\C=C/COC

conformer: shape, ΔE (kcal/mol)
- 1: N2-C3-C4-C5 176°; C4-C5-C6-O7 148°; C5-C6-O7-C8 179°, 0.00
- 2: N2-C3-C4-C5 178°; C4-C5-C6-O7 122°; C5-C6-O7-C8 -73°, 0.00
- 3: N2-C3-C4-C5 -60°; C4-C5-C6-O7 122°; C5-C6-O7-C8 179°, 1.33

## C/N=C\C=C\COC

- 1: N2-C3-C4-C5 -180°; C4-C5-C6-O7 -125°; C5-C6-O7-C8 70°, 0.00
- 2: N2-C3-C4-C5 180°; C4-C5-C6-O7 8°; C5-C6-O7-C8 82°, 0.04
- 3: N2-C3-C4-C5 179°; C4-C5-C6-O7 128°; C5-C6-O7-C8 176°, 0.18
- 4: N2-C3-C4-C5 -179°; C4-C5-C6-O7 124°; C5-C6-O7-C8 79°, 1.42
- 5: N2-C3-C4-C5 -43°; C4-C5-C6-O7 -2°; C5-C6-O7-C8 180°, 2.72

## C/N=C/C=C/N

- 1: N2-C3-C4-C5 180°; C4-C5-N6-H13 155°, 0.00
- 2: N2-C3-C4-C5 -1°; C4-C5-N6-H13 157°, 2.09

## C/N=C/C=C\N

- 1: N2-C3-C4-C5 0°; C4-C5-N6-H13 0°; hydrogen bond N6-H···N2 1.97 Å, 0.00
- 2: N2-C3-C4-C5 -180°; C4-C5-N6-H13 -156°, 6.00

## C/N=C/C=C/N(C)C

- 1: N2-C3-C4-C5 -180°; C4-C5-N6-C7 152°, 0.00
- 2: N2-C3-C4-C5 -6°; C4-C5-N6-C7 154°, 1.89

## C/N=C/C=C\N(C)C

- 1: N2-C3-C4-C5 -177°; C4-C5-N6-C7 -154°, 0.00
- 2: N2-C3-C4-C5 -173°; C4-C5-N6-C7 -171°, 1.48
- 3: N2-C3-C4-C5 -21°; C4-C5-N6-C7 163°, 1.70